**Bond dissociation enthalpies (computed, gas phase, 298.15 K, some bonds left out, ±0.02 eV)**

CCc1ncccc1SC

bond	radicals formed	bond dissociation enthalpy (eV)
C-C	methyl radical, [CH3] + [CH2]c1ncccc1SC	3.403
C-C	ethyl radical, [CH2]C + CSc1[c]nccc1	4.203
C-S	CCc1[c]cccn1 + C[S]	3.689
C-S	CCc1ncccc1[S] + methyl radical, [CH3]	2.883
C-H	[CH2]Cc1ncccc1SC + hydrogen atom, [H]	4.424
C-H	CCc1n[c]ccc1SC + hydrogen atom, [H]	4.642
C-H	CCc1nc[c]cc1SC + hydrogen atom, [H]	4.904
C-H	CCc1ncc[c]c1SC + hydrogen atom, [H]	4.769
C-H	[CH2]Sc1cccnc1CC + hydrogen atom, [H]	4.049

CC=CP(=O)(O)O

bond	radicals formed	bond dissociation enthalpy (eV)
C-C	methyl radical, [CH3] + [CH]=CP(=O)(O)O	4.448
C-P	[CH]=CC + O=[P](O)O	4.466
O-P	CC=C[P](=O)O + hydroxyl radical, [OH]	5.225
C-H	[CH2]C=CP(=O)(O)O + hydrogen atom, [H]	3.806
C-H	C[C]=CP(=O)(O)O + hydrogen atom, [H]	4.635
C-H	CC=[C]P(=O)(O)O + hydrogen atom, [H]	4.734
O-H	CC=CP([O])(=O)O + hydrogen atom, [H]	4.968

COCOC(=O)C(N)C(F)(F)F

bond	radicals formed	bond dissociation enthalpy (eV)
C-O	methyl radical, [CH3] + NC(C(=O)OC[O])C(F)(F)F	3.620
C-O	methoxy radical, C[O] + [CH2]OC(=O)C(N)C(F)(F)F	3.878
C-O	[CH2]OC + NC(C([O])=O)C(F)(F)F	3.981
C-O	COC[O] + NC([C]=O)C(F)(F)F	4.222
C-C	COCO[C]=O + N[CH]C(F)(F)F	3.510
C-N	COCOC(=O)[CH]C(F)(F)F + amino radical, [NH2]	3.739
C-C	COCOC(=O)[CH]N + F[C](F)F	3.365
C-F	COCOC(=O)C(N)[C](F)F + fluorine atom, [F]	5.526
C-H	[CH2]OCOC(=O)C(N)C(F)(F)F + hydrogen atom, [H]	4.257
C-H	CO[CH]OC(=O)C(N)C(F)(F)F + hydrogen atom, [H]	4.267
C-H	COCOC(=O)[C](N)C(F)(F)F + hydrogen atom, [H]	3.581
N-H	COCOC(=O)C([NH])C(F)(F)F + hydrogen atom, [H]	4.507

Nc1ccc(C(O)(O)CC2CCC2)cc1

bond	radicals formed	bond dissociation enthalpy (eV)
C-N	amino radical, [NH2] + OC(O)(CC1CCC1)c1cc[c]cc1	4.527
C-C	Nc1cc[c]cc1 + O[C](O)CC1CCC1	4.435
C-O	Nc1ccc([C](O)CC2CCC2)cc1 + hydroxyl radical, [OH]	3.912
C-C	Nc1ccc([C](O)O)cc1 + [CH2]C1CCC1	3.466
C-C	[CH2]C(O)(O)c1ccc(N)cc1 + [CH]1CCC1	4.003
N-H	[NH]c1ccc(C(O)(O)CC2CCC2)cc1 + hydrogen atom, [H]	3.942
C-H	Nc1[c]cc(C(O)(O)CC2CCC2)cc1 + hydrogen atom, [H]	4.906
C-H	Nc1c[c]c(C(O)(O)CC2CCC2)cc1 + hydrogen atom, [H]	4.896
O-H	Nc1ccc(C([O])(O)CC2CCC2)cc1 + hydrogen atom, [H]	4.625
C-H	Nc1ccc(C(O)(O)[CH]C2CCC2)cc1 + hydrogen atom, [H]	4.283
C-H	Nc1ccc(C(O)(O)C[C]2CCC2)cc1 + hydrogen atom, [H]	4.236
C-H	Nc1ccc(C(O)(O)CC2[CH]CC2)cc1 + hydrogen atom, [H]	4.360
C-H	Nc1ccc(C(O)(O)CC2C[CH]C2)cc1 + hydrogen atom, [H]	4.341

Cc1ccc2ccc(N)nc2c1

bond	radicals formed	bond dissociation enthalpy (eV)
C-C	methyl radical, [CH3] + Nc1ccc2cc[c]cc2n1	4.483
C-N	Cc1ccc2cc[c]nc2c1 + amino radical, [NH2]	4.545
C-H	[CH2]c1ccc2ccc(N)nc2c1 + hydrogen atom, [H]	3.866
C-H	Cc1[c]cc2ccc(N)nc2c1 + hydrogen atom, [H]	4.901
C-H	Cc1c[c]c2ccc(N)nc2c1 + hydrogen atom, [H]	4.877
C-H	Cc1ccc2[c]cc(N)nc2c1 + hydrogen atom, [H]	4.876
C-H	Cc1ccc2c[c]c(N)nc2c1 + hydrogen atom, [H]	4.890
N-H	Cc1ccc2ccc([NH])nc2c1 + hydrogen atom, [H]	4.134
C-H	Cc1[c]c2nc(N)ccc2cc1 + hydrogen atom, [H]	4.973

COCNC(=O)NCN(C)C

bond	radicals formed	bond dissociation enthalpy (eV)
C-O	methyl radical, [CH3] + CN(C)CNC(=O)NC[O]	3.653
C-O	methoxy radical, C[O] + [CH2]NC(=O)NCN(C)C	3.614
C-N	[CH2]OC + CN(C)CNC([NH])=O	4.042
C-N	COC[NH] + CN(C)CN[C]=O	4.177
C-N	COCN[C]=O + CN(C)C[NH]	4.196
C-N	COCNC([NH])=O + [CH2]N(C)C	3.814
C-N	[CH2]NC(=O)NCOC + C[N]C	3.362
C-N	C[N]CNC(=O)NCOC + methyl radical, [CH3]	3.529
C-H	[CH2]OCNC(=O)NCN(C)C + hydrogen atom, [H]	4.183
C-H	CO[CH]NC(=O)NCN(C)C + hydrogen atom, [H]	4.251
N-H	COC[N]C(=O)NCN(C)C + hydrogen atom, [H]	4.584
N-H	COCNC(=O)[N]CN(C)C + hydrogen atom, [H]	4.554
C-H	COCNC(=O)N[CH]N(C)C + hydrogen atom, [H]	4.028
C-H	[CH2]N(C)CNC(=O)NCOC + hydrogen atom, [H]	4.098

CCCC(=O)c1cccc(C)c1

bond	radicals formed	bond dissociation enthalpy (eV)
C-C	methyl radical, [CH3] + [CH2]CC(=O)c1cccc(C)c1	3.883
C-C	ethyl radical, [CH2]C + [CH2]C(=O)c1cccc(C)c1	3.635
C-C	[CH2]CC + Cc1cccc([C]=O)c1	3.650
C-C	CCC[C]=O + Cc1c[c]ccc1	4.241
C-C	CCCC(=O)c1c[c]ccc1 + methyl radical, [CH3]	4.481
C-H	[CH2]CCC(=O)c1cccc(C)c1 + hydrogen atom, [H]	4.397
C-H	C[CH]CC(=O)c1cccc(C)c1 + hydrogen atom, [H]	4.282
C-H	CC[CH]C(=O)c1cccc(C)c1 + hydrogen atom, [H]	3.995
C-H	CCCC(=O)c1[c]ccc(C)c1 + hydrogen atom, [H]	4.856
C-H	CCCC(=O)c1c[c]cc(C)c1 + hydrogen atom, [H]	4.885
C-H	CCCC(=O)c1cc[c]c(C)c1 + hydrogen atom, [H]	4.884
C-H	[CH2]c1cccc(C(=O)CCC)c1 + hydrogen atom, [H]	3.895
C-H	CCCC(=O)c1[c]c(C)ccc1 + hydrogen atom, [H]	4.843

CCOC(Sc1oc(C(=O)O)nc1C=O)B(O)O

bond	radicals formed	bond dissociation enthalpy (eV)
C-C	methyl radical, [CH3] + [CH2]OC(Sc1oc(C(=O)O)nc1C=O)B(O)O	3.893
C-O	ethyl radical, [CH2]C + [O]C(Sc1oc(C(=O)O)nc1C=O)B(O)O	3.622
C-O	CC[O] + O=Cc1nc(C(=O)O)oc1S[CH]B(O)O	3.423
C-S	CCO[CH]B(O)O + O=Cc1nc(C(=O)O)oc1[S]	2.479
C-S	CCOC([S])B(O)O + O=Cc1[c]oc(C(=O)O)n1	4.249
C-C	CCOC(Sc1o[c]nc1C=O)B(O)O + O=[C]O	4.622
C-O	CCOC(Sc1oc([C]=O)nc1C=O)B(O)O + hydroxyl radical, [OH]	4.746
C-C	CCOC(Sc1[c]nc(C(=O)O)o1)B(O)O + formyl radical, [CH]=O	4.668
C-B	CCO[CH]Sc1oc(C(=O)O)nc1C=O + O[B]O	4.329
B-O	CCOC([B]O)Sc1oc(C(=O)O)nc1C=O + hydroxyl radical, [OH]	6.663
C-H	C[CH]OC(Sc1oc(C(=O)O)nc1C=O)B(O)O + hydrogen atom, [H]	4.194
C-H	CCO[C](Sc1oc(C(=O)O)nc1C=O)B(O)O + hydrogen atom, [H]	3.807
O-H	CCOC(Sc1oc(C([O])=O)nc1C=O)B(O)O + hydrogen atom, [H]	4.842
C-H	CCOC(Sc1oc(C(=O)O)nc1[C]=O)B(O)O + hydrogen atom, [H]	4.075
O-H	CCOC(Sc1oc(C(=O)O)nc1C=O)B([O])O + hydrogen atom, [H]	5.162